## Calculated reaction energies (isolated molecules, 298.15 K, from a machine-learned potential, ±0.8 kcal/mol)

reaction	heat of reaction (kcal/mol)
COC(=O)c1cc(C(=O)O)no1 + C ⇌ COC=O + Cc1cc(C(=O)O)no1	1.2
COC(=O)c1cc(C(=O)O)no1 + O ⇌ CO + O=C(O)c1cc(C(=O)O)on1	5.6
COC(=O)c1cc(C(=O)O)no1 ⇌ COC(=O)c1ccno1 + O=C=O	-9.0
COC(=O)c1cc(C(=O)O)no1 + CN ⇌ CNC(=O)c1cc(C(=O)OC)on1 + O	-11.8
COC(=O)c1cc(C(C)(C)C)no1 + O ⇌ CC(C)(C)c1cc(C(=O)O)on1 + CO	5.4
COC(=O)c1cc(C(C)(C)C)no1 + ClCl ⇌ CC(C)(C)c1cc(C(=O)OCCl)on1 + Cl	-26.7
COC(=O)c1cc(C(C)(C)C)no1 + C ⇌ COC=O + Cc1cc(C(C)(C)C)no1	4.0
COC(=O)c1cc(C(C)(C)C)no1 + ClCl ⇌ COC(=O)c1cc(C(C)(C)CCl)no1 + Cl	-27.8
COC(=O)c1cc(C(C)C)on1 + O ⇌ CC(C)c1cc(C(=O)O)no1 + CO	5.0
COC(=O)c1cc(C(C)C)on1 + ClCl ⇌ COC(=O)c1cc(C(C)(C)Cl)on1 + Cl	-29.5
COC(=O)c1cc(C(C)C)on1 + ClCl ⇌ COC(=O)c1cc(C(C)CCl)on1 + Cl	-27.3
COC(=O)c1cc(C(C)C)on1 + ClCl ⇌ COC(=O)c1noc(C(C)C)c1Cl + Cl	-22.9